Geometry (calculated, isolated molecules, Å, at the energy minimum):

32
C16H15Cl
C 0.85 0.83 -0.23
H -0.19 -2.06 2.50
C 1.65 0.42 -4.41
H -1.30 -2.08 3.85
C 0.30 1.10 2.49
C 1.85 1.67 -2.37
H 2.18 2.55 -1.85
H 0.08 1.20 3.55
H 0.60 -1.44 -4.29
H -1.12 -0.01 -0.37
Cl 1.96 0.26 -6.10
C -3.12 -1.93 1.22
C -0.37 0.41 0.29
H -2.80 0.59 1.65
C 0.94 -0.57 -3.74
C 1.52 1.52 1.98
H 2.76 1.70 0.24
C -2.00 0.07 2.17
C 1.13 0.69 -1.68
H 2.26 1.95 2.64
C 2.10 1.54 -3.73
H -1.41 -3.34 2.61
C 0.69 -0.43 -2.39
C -0.66 0.54 1.65
C -2.17 -1.42 2.01
H 2.64 2.31 -4.27
H -3.80 -1.28 0.68
C 1.80 1.39 0.63
H -2.07 0.33 3.23
H -3.24 -2.99 1.10
H 0.16 -1.22 -1.86
C -1.22 -2.28 2.78

Structure: C=C(C)Cc1cccc(-c2ccc(Cl)cc2)c1

36
C17H18O
H 4.68 0.96 -5.37
H 1.03 -2.87 0.37
H -0.49 0.89 -1.47
C -0.45 0.07 1.16
C 0.35 -0.83 0.45
H -0.52 1.10 0.82
H 5.05 0.71 -3.65
C 0.44 -2.15 0.92
H 4.38 -0.62 -4.62
C 1.07 -0.40 -0.76
H -4.60 -0.29 2.69
C 3.05 -0.48 -2.19
H -4.94 0.58 1.19
C 1.18 0.93 -2.79
H 0.74 1.63 -3.48
C -1.13 -0.30 2.31
C 2.35 -0.88 -1.05
C -1.02 -1.62 2.76
H 4.03 -0.87 -2.37
H -2.49 3.20 2.11
C -4.15 0.16 1.80
H -4.06 2.81 1.20
C 0.50 0.51 -1.66
C 2.46 0.44 -3.06
C -1.99 0.71 3.04
H -2.37 0.25 3.95
H -1.55 -1.92 3.66
C 4.37 0.46 -4.46
C -3.14 1.19 2.19
C -0.24 -2.53 2.07
H -1.37 1.56 3.33
H 2.82 -1.58 -0.37
C -3.23 2.47 1.81
H -0.16 -3.55 2.42
O 3.05 0.91 -4.19
H -3.67 -0.65 1.25

Structure: C=C(C)Cc1cccc(-c2ccc(OC)cc2)c1

26
C10H13BO2
C 1.17 -1.17 1.82
H 2.97 -1.90 1.01
H -0.04 3.48 -3.76
C -2.63 0.11 -0.68
H -2.52 1.73 -2.08
H -2.44 -1.52 0.71
H 3.13 -0.80 2.49
H 1.19 0.11 3.55
H 0.88 -2.48 0.17
B 0.17 2.01 -2.52
C -0.52 -0.86 0.00
C 2.50 -1.29 1.77
H -0.10 0.46 2.40
C -1.96 1.01 -1.50
H -0.42 -2.51 1.35
C 0.48 -0.34 2.86
C 0.27 -1.85 0.82
C 0.13 0.05 -0.83
O -0.59 2.90 -3.22
H -0.22 -0.95 3.44
C -1.91 -0.82 0.07
H -3.71 0.13 -0.62
C -0.56 0.99 -1.59
O 1.53 2.08 -2.67
H 1.21 0.00 -0.86
H 2.00 1.43 -2.14

Structure: C=C(C)Cc1cccc(B(O)O)c1

23
C11H11N
C -2.40 -0.65 0.52
C 2.79 -0.94 0.02
H -3.25 -1.24 0.19
H 2.43 -1.34 -2.05
C -2.75 0.59 -1.61
C -2.07 0.42 -0.48
N 3.64 -0.45 3.39
H -1.07 1.77 0.84
C 3.05 -0.38 2.39
H 0.77 0.92 2.01
C 0.89 -0.12 -1.20
H -2.49 1.37 -2.31
C 2.32 -0.30 1.16
H -3.59 -0.05 -1.86
C 0.40 0.53 -0.06
H -2.64 -0.21 1.49
C 1.12 0.43 1.12
H 0.32 -0.06 -2.12
H -0.81 2.10 -0.87
C 2.07 -0.85 -1.16
H -1.55 -1.32 0.67
C -0.89 1.30 -0.13
H 3.72 -1.50 0.07

Structure: C=C(C)Cc1cccc(C#N)c1

25
C11H11F3
C -1.12 -1.03 1.94
H 0.59 0.22 2.24
C -0.38 0.26 1.73
C -2.32 -1.06 2.52
H -2.23 0.60 -0.22
C 1.34 0.95 -1.60
C 2.74 1.02 -2.14
H -0.22 -2.22 0.40
H -2.80 -0.15 2.86
F 2.82 1.81 -3.22
C 0.26 1.11 -2.46
H -1.88 1.10 -2.61
H -1.03 -3.16 1.66
C 1.14 0.68 -0.25
C -0.14 0.56 0.26
H 0.54 -2.39 1.97
H 2.00 0.57 0.41
F 3.60 1.49 -1.23
H -0.95 1.08 2.17
F 3.19 -0.19 -2.51
C -0.43 -2.28 1.47
H -2.85 -1.99 2.67
C -1.23 0.71 -0.60
H 0.42 1.33 -3.50
C -1.03 0.98 -1.95

Structure: C=C(C)Cc1cccc(C(F)(F)F)c1

26
C11H13NO
H -2.34 -2.12 -1.88
H -0.20 -1.82 1.81
H -0.78 -1.28 -1.92
C -1.38 -1.92 0.04
C -0.05 -1.85 0.73
C 2.16 1.64 -0.49
H -0.64 0.73 1.18
H 3.56 0.27 -1.37
C 0.50 3.17 0.52
H -1.47 2.59 0.57
N -0.82 3.30 0.85
C 1.93 -0.75 -0.41
C 0.74 -0.63 0.30
C 0.27 0.64 0.61
O 1.26 4.12 0.51
H -3.49 -1.88 0.21
C 2.64 0.38 -0.81
C -2.53 -1.83 0.71
H -0.83 -3.02 -1.71
H 0.53 -2.74 0.50
C -1.34 -2.10 -1.45
H 2.30 -1.74 -0.66
H -2.54 -1.72 1.79
H -1.15 4.24 0.93
H 2.70 2.54 -0.78
C 0.97 1.78 0.21

Structure: C=C(C)Cc1cccc(C(N)=O)c1